**Enthalpies of homolysis (computed, gas phase, 298.15 K, some bonds left out, ±1.9 kJ/mol)**

**C#CCNCC(=O)O**

| bond | radicals formed | enthalpy of homolysis (kJ/mol) |
| --- | --- | --- |
| C-H | [C]#CCNCC(=O)O + [H] (hydrogen atom) | 555 |
| C-C | [C]#C + [CH2]NCC(=O)O | 487 |
| C-O | C#CCNC[C]=O + [OH] (hydroxyl radical) | 456 |
| N-H | C#CC[N]CC(=O)O + [H] (hydrogen atom) | 406 |
| C-C | C#CCN[CH2] + O=[C]O | 359 |
| C-H | C#C[CH]NCC(=O)O + [H] (hydrogen atom) | 346 |
| C-H | C#CCN[CH]C(=O)O + [H] (hydrogen atom) | 339 |
| C-N | C#CC[NH] + [CH2]C(=O)O | 334 |
| C-N | C#C[CH2] + [NH]CC(=O)O | 296 |

**C=C(C)NCC(=O)O**

| bond | radicals formed | enthalpy of homolysis (kJ/mol) |
| --- | --- | --- |
| C-H | [CH]=C(C)NCC(=O)O + [H] (hydrogen atom) | 475 |
| C-O | C=C(C)NC[C]=O + [OH] (hydroxyl radical) | 460 |
| C-C | C=[C]NCC(=O)O + [CH3] (methyl radical) | 422 |
| C-N | C=[C]C + [NH]CC(=O)O | 415 |
| C-H | [CH2]C(=C)NCC(=O)O + [H] (hydrogen atom) | 382 |
| N-H | C=C(C)[N]CC(=O)O + [H] (hydrogen atom) | 382 |
| C-C | [CH2]NC(=C)C + O=[C]O | 355 |
| C-H | C=C(C)N[CH]C(=O)O + [H] (hydrogen atom) | 331 |
| C-N | C=C(C)[NH] + [CH2]C(=O)O | 290 |

**C=CCNCC(=O)O**

| bond | radicals formed | enthalpy of homolysis (kJ/mol) |
| --- | --- | --- |
| C-H | [CH]=CCNCC(=O)O + [H] (hydrogen atom) | 465 |
| C-H | C=[C]CNCC(=O)O + [H] (hydrogen atom) | 454 |
| C-O | C=CCNC[C]=O + [OH] (hydroxyl radical) | 451 |
| N-H | C=CC[N]CC(=O)O + [H] (hydrogen atom) | 401 |
| C-C | [CH]=C (vinyl radical) + [CH2]NCC(=O)O | 388 |
| C-C | [CH2]NCC=C + O=[C]O | 355 |
| C-H | C=C[CH]NCC(=O)O + [H] (hydrogen atom) | 333 |
| C-N | C=CC[NH] + [CH2]C(=O)O | 330 |
| C-H | C=CCN[CH]C(=O)O + [H] (hydrogen atom) | 330 |
| C-N | [CH2]C=C (allyl radical) + [NH]CC(=O)O | 284 |

**CC(=O)CNCC(=O)O**

| bond | radicals formed | enthalpy of homolysis (kJ/mol) |
| --- | --- | --- |
| C-O | CC(=O)CNC[C]=O + [OH] (hydroxyl radical) | 454 |
| N-H | CC(=O)C[N]CC(=O)O + [H] (hydrogen atom) | 412 |
| C-H | [CH2]C(=O)CNCC(=O)O + [H] (hydrogen atom) | 404 |
| C-C | [CH3] (methyl radical) + O=[C]CNCC(=O)O | 355 |
| C-C | [CH2]NCC(C)=O + O=[C]O | 354 |
| C-H | CC(=O)CN[CH]C(=O)O + [H] (hydrogen atom) | 333 |
| C-N | CC(=O)C[NH] + [CH2]C(=O)O | 330 |
| C-H | CC(=O)[CH]NCC(=O)O + [H] (hydrogen atom) | 326 |
| C-N | [CH2]C(C)=O + [NH]CC(=O)O | 325 |
| C-C | C[C]=O (acetyl radical) + [CH2]NCC(=O)O | 320 |